**Geometry of NCCO[C@H](O)[C@H]1CCc2ncn(/C=N/O)c2O1, C10H16N4O4, computed (isolated molecules, Å, at the energy minimum)**

Rotational constants (GHz): 0.570, 0.276, 0.228

34
NCCO[C@H](O)[C@H]1CCc2ncn(/C=N/O)c2O1 C10H16N4O4
N 3.2308 -1.6008 -0.4427
C 2.1103 -2.4914 -0.0914
C 1.6556 -2.2690 1.3441
O 0.7393 -1.2035 1.5270
C 1.1217 0.0268 0.9563
O 2.4001 0.4279 1.3313
C 0.1296 1.0631 1.4618
C 0.4715 2.4821 1.0129
C 0.4880 2.6336 -0.5152
C -0.7059 1.9089 -1.0260
N -1.2952 1.9575 -2.2811
C -2.3200 1.1522 -2.2273
N -2.4437 0.5523 -0.9855
C -3.3750 -0.3744 -0.5382
N -4.3317 -0.7281 -1.2980
O -5.1228 -1.6805 -0.6392
C -1.4024 1.0546 -0.2364
O -1.1988 0.6792 1.0374
H 4.0995 -1.9986 -0.1094
H 3.3211 -1.5234 -1.4468
H 2.3740 -3.5457 -0.2091
H 1.2784 -2.2893 -0.7653
H 2.5344 -2.1207 1.9800
H 1.1266 -3.1509 1.6991
H 1.0605 -0.0503 -0.1356
H 2.9931 -0.0538 0.7285
H 0.1019 0.9983 2.5469
H 1.4337 2.7468 1.4437
H -0.2847 3.1473 1.4323
H 1.4114 2.2248 -0.9328
H 0.4535 3.6879 -0.7883
H -3.0196 0.9433 -3.0160
H -3.2205 -0.7554 0.4642
H -5.8147 -1.8508 -1.2812